Bonds broken and formed, computed (isolated molecules, 298.15 K, bond dissociation enthalpies in kJ/mol, ±3 kJ/mol):

CCCC(=O)NCCc1ccccc1 + ClCl → O=C(CCCCl)NCCc1ccccc1 + Cl
Broken: C-H in CCCC(=O)NCCc1ccccc1 425.2, Cl-Cl in ClCl 242.0
Formed: C-Cl in O=C(CCCCl)NCCc1ccccc1 357.9, H-Cl in Cl 431.1
ΔH = 667.2 - 789.0 = -121.8 kJ/mol

N#CC(N)CC(F)F + [H][H] → F + N#CC(N)CCF
Broken: F-C in N#CC(N)CC(F)F 506.8, H-H in [H][H] 435.4
Formed: F-H in F 570.3, C-H in N#CC(N)CCF 419.8
ΔH = 942.2 - 990.1 = -47.9 kJ/mol

CC(=O)OC(C)c1ccc(F)cc1 + ClCl → CC(Cl)c1ccc(F)cc1 + CC(=O)OCl
Broken: C-O in CC(=O)OC(C)c1ccc(F)cc1 325.8, Cl-Cl in ClCl 242.0
Formed: C-Cl in CC(Cl)c1ccc(F)cc1 302.7, O-Cl in CC(=O)OCl 196.7
ΔH = 567.8 - 499.4 = 68.4 kJ/mol